## Reaction enthalpies from bond strengths, calculated (gas phase, 298.15 K, bond dissociation enthalpies in kcal/mol, from a machine-learned potential, ±0.6 kcal/mol)

CS(=O)(=O)CC(CN)C1CCC1 + chlorine, ClCl -> chlorocyclobutane, ClC1CCC1 + CS(=O)(=O)CC(Cl)CN; broken C-C in CS(=O)(=O)CC(CN)C1CCC1 88.2, Cl-Cl in chlorine, ClCl 57.8; formed C-Cl in chlorocyclobutane, ClC1CCC1 87.2, C-Cl in CS(=O)(=O)CC(Cl)CN 82.2; ΔH 146.0 - 169.4 = -23.4 kcal/mol

COc1cc(C(F)(F)F)[nH]n1 + chloromethane, CCl -> dimethyl ether, COC + FC(F)(F)c1cc(Cl)n[nH]1; broken O-C in COc1cc(C(F)(F)F)[nH]n1 108.6, C-Cl in chloromethane, CCl 83.6; formed O-C in dimethyl ether, COC 83.5, C-Cl in FC(F)(F)c1cc(Cl)n[nH]1 99.6; ΔH 192.2 - 183.1 = 9.1 kcal/mol

N#CCNS(=O)(=O)CC1CC1 + chloromethane, CCl -> acetonitrile, CC#N + O=S(=O)(CC1CC1)NCCl; broken C-C in N#CCNS(=O)(=O)CC1CC1 113.4, C-Cl in chloromethane, CCl 83.6; formed C-C in acetonitrile, CC#N 122.3, C-Cl in O=S(=O)(CC1CC1)NCCl 81.6; ΔH 197.0 - 203.9 = -6.9 kcal/mol

Cc1cc(C#N)on1 + hydrogen, [H][H] -> N#Cc1ccno1 + methane, C; broken C-C in Cc1cc(C#N)on1 111.6, H-H in hydrogen, [H][H] 104.1; formed C-H in N#Cc1ccno1 118.1, C-H in methane, C 104.7; ΔH 215.7 - 222.8 = -7.1 kcal/mol

CCC1CCCC(CC)C1 + chloromethane, CCl -> methane, C + CCC1CCC(Cl)C(CC)C1; broken H-C in CCC1CCCC(CC)C1 99.1, C-Cl in chloromethane, CCl 83.6; formed H-C in methane, C 104.7, C-Cl in CCC1CCC(Cl)C(CC)C1 85.8; ΔH 182.7 - 190.5 = -7.8 kcal/mol